**Computed isomers (gas phase, 298.15 K, from a machine-learned potential, ±0.01 eV)**

C7H6F3N3O4

isomer	ΔH relative to the lowest isomer listed (eV)
COC/C=C(\c1noc(C(F)(F)F)n1)[N+](=O)[O-]	0.000
COC/C=C(/c1noc(C(F)(F)F)n1)[N+](=O)[O-]	0.026

C9H9FS

isomer	ΔH relative to the lowest isomer listed (eV)
Fc1cccc(/C=C/CS)c1	0.000
Fc1cccc(/C=C\CS)c1	0.088

C12H11ClOS

isomer	ΔH relative to the lowest isomer listed (eV)
C=C/C=C(/C(=O)SC)c1ccc(Cl)cc1	0.000
C=C/C=C(\C(=O)SC)c1ccc(Cl)cc1	0.085

C5H5NO6

isomer	ΔH relative to the lowest isomer listed (eV)
O=C(O)[C@H]1C[C@H]([N+](=O)[O-])C(=O)O1	0.000
O=C(O)[C@H]1C[C@@H]([N+](=O)[O-])C(=O)O1	0.053